Tautomers (calculated, gas phase, 298.15 K, ±0.7 kcal/mol)

| tautomer A | tautomer B | ΔH (A to B) (kcal/mol) | ΔG (A to B) (kcal/mol) | B at equilibrium (%) |
| --- | --- | --- | --- | --- |
| CC(=O)CC(CCCN)Cc1ccccc1 | CC(O)=CC(CCCN)Cc1ccccc1 | 11.2 | 10.9 | <1 |
| CC(=O)CC(CCCN)Cc1ccccc1 | C=C(O)CC(CCCN)Cc1ccccc1 | 14.1 | 14.2 | <1 |
| CS(=O)(=O)CC(=O)C=CCBr | CS(=O)(=O)C=C(O)C=CCBr | 2.2 | 2.8 | <1 |